# Calculated conformers (isolated molecules, atoms numbered as in the SMILES, hydrogens last, ±0.4 kJ/mol)

## CN[C@H]1CO[C@@]2(S(N)(=O)=O)[C@H](OC(F)(F)F)CC[C@]12N(C)C

conformer	shape	ΔE (kJ/mol)
1	C1-N2-C3-C4 161°; O5-C6-S7-N8 53°; C6-S7-N8-H30 -59°; C6-C11-O12-C13 154°; C11-O12-C13-F14 56°; hydrogen bond N8-H···O12 2.18 Å	0.0
2	C1-N2-C3-C4 68°; O5-C6-S7-N8 53°; C6-S7-N8-H30 -59°; C6-C11-O12-C13 154°; C11-O12-C13-F14 56°; hydrogen bond N8-H···O12 2.20 Å	3.9
3	C1-N2-C3-C4 168°; O5-C6-S7-N8 55°; C6-S7-N8-H30 112°; C6-C11-O12-C13 102°; C11-O12-C13-F14 69°	11.3
4	C1-N2-C3-C4 162°; O5-C6-S7-N8 55°; C6-S7-N8-H30 -122°; C6-C11-O12-C13 155°; C11-O12-C13-F14 58°	12.6
5	C1-N2-C3-C4 66°; O5-C6-S7-N8 54°; C6-S7-N8-H30 66°; C6-C11-O12-C13 157°; C11-O12-C13-F14 178°; hydrogen bond N8-H···O12 2.16 Å	13.3

## CN[C@H]1CO[C@H]2CC[C@H]3CCSC[C@]32C1

conformer	shape	ΔE (kJ/mol)
1	C1-N2-C3-C4 -175°; N2 on C3 axial; C7 on C6 equatorial; C13 on C14 axial; C9 on C14 equatorial; C8 on C9 axial; C15 on C14 axial; C6 on C14 equatorial	0.0
2	C1-N2-C3-C4 81°	6.3
3	C1-N2-C3-C4 162°	9.4
4	C1-N2-C3-C4 82°	13.7
5	C1-N2-C3-C4 172°	14.3

## CN[C@H]1CO[C@H]2CC[C@H]3CCSC[C@@]32C1

conformer	shape	ΔE (kJ/mol)
1	C1-N2-C3-C4 75°; N2 on C3 equatorial; C7 on C6 axial; C13 on C14 axial; C9 on C14 equatorial; C8 on C9 equatorial; C15 on C14 axial; C6 on C14 equatorial	0.0
2	C1-N2-C3-C4 169°; N2 on C3 equatorial; C7 on C6 axial; C13 on C14 axial; C9 on C14 equatorial; C8 on C9 equatorial; C15 on C14 axial; C6 on C14 equatorial	1.5
3	C1-N2-C3-C4 66°; N2 on C3 equatorial; C7 on C6 axial; C13 on C14 axial; C9 on C14 equatorial; C8 on C9 equatorial; C15 on C14 axial; C6 on C14 equatorial	4.4
4	C1-N2-C3-C4 -78°; N2 on C3 equatorial; C7 on C6 axial; C13 on C14 axial; C9 on C14 equatorial; C8 on C9 equatorial; C15 on C14 axial; C6 on C14 equatorial	9.5
5	C1-N2-C3-C4 80°	12.5

## CN[C@H]1CO[C@H]2CC[C@@H]3CCSC[C@@]32C1

conformer	shape	ΔE (kJ/mol)
1	C1-N2-C3-C4 77°	0.0
2	C1-N2-C3-C4 170°	1.5
3	C1-N2-C3-C4 69°	3.5
4	C1-N2-C3-C4 169°	4.2
5	C1-N2-C3-C4 65°	4.4